Enthalpies of isomers, computed (gas phase, 298.15 K):

C9H13NO (±2 kJ/mol):

isomer: enthalpy above the lowest of these (kJ/mol)
NC(=O)C1=CCC[C@H]1C1CC1: 0.0
N#CC/C=C\[C@H]1C[C@@H]1CCO: 103.7
C=CCCC(=N)OCC#CC: 185.9

C7H11BO4 (±0.9 kJ/mol):

C=CC[C@H](O)/C=C\C(=O)B(O)O: 1.7
C=CC[C@H](O)/C=C/C(=O)B(O)O: 0.0

C10H15N3O2S (±1.1 kJ/mol):

CO[C@H]1CCC[C@H]1Oc1cnc(SC)nn1: 3.5
CO[C@H]1CCC[C@@H]1Oc1cnc(SC)nn1: 0.0

C13H12N6O (±1.3 kJ/mol):

C#C[C@H]1CC[C@H](NC(=O)c2cncc3nncnc23)N1: 0.0
C#C[C@H]1CC[C@@H](NC(=O)c2cncc3nncnc23)N1: 3.1

C16H24N4 (±1.3 kJ/mol):

CN(C)[C@H]1CCC[C@]2(/N=N/c3ccccc3)CCN[C@H]12: 0.0
CN(C)[C@H]1CCC[C@]2(/N=N/c3ccccc3)CCN[C@@H]12: 17.1
CN(C)[C@H]1CCC[C@@]2(/N=N/c3ccccc3)CCN[C@@H]12: 2.2

C12H11F3O (±1.1 kJ/mol):

O=C(/C=C/Cc1ccccc1)CC(F)(F)F: 0.0
O=C(/C=C\Cc1ccccc1)CC(F)(F)F: 8.9